Bond lengths and angles, calculated (isolated molecules, atoms numbered as in the SMILES, hydrogens last):

O=C(Oc1ncc(CO)cc1C(F)(F)F)c1cnncc1[N+](=O)[O-]

bond: length (Å)
O1=C2: 1.193
C2-O3: 1.355
O3-C4: 1.388
C4:N5: 1.307
N5:C6: 1.339
C6:C7: 1.387
C7-C8: 1.505
C8-O9: 1.416
C7:C10: 1.395
C10:C11: 1.383
C11-C12: 1.502
C12-F13: 1.339
C12-F14: 1.335
C12-F15: 1.333
C2-C16: 1.492
C16:C17: 1.398
C17:N18: 1.328
N18:N19: 1.332
N19:C20: 1.329
C20:C21: 1.389
C21-N22: 1.464
N22=O23: 1.221
N22-O24: 1.219
C11:C4: 1.394
C21:C16: 1.374

angle: value (degrees)
O1-C2-O3: 125.4
O1-C2-C16: 124.0
O3-C2-C16: 110.4
C2-O3-C4: 115.5
O3-C4-N5: 116.7
O3-C4-C11: 118.2
N5-C4-C11: 125.1
C4-N5-C6: 116.8
N5-C6-C7: 123.9
C6-C7-C8: 121.5
C6-C7-C10: 117.8
C8-C7-C10: 120.8
C7-C8-O9: 112.4
C7-C10-C11: 119.1

ClC1=C[C@@H]2C=CC[C@H]1C2

bond: length (Å)
Cl1-C2: 1.720
C2=C3: 1.333
C3-C4: 1.523
C4-C5: 1.516
C5=C6: 1.337
C6-C7: 1.508
C7-C8: 1.538
C8-C9: 1.534
C8-C2: 1.512
C9-C4: 1.538

angle: value (degrees)
Cl1-C2-C3: 126.6
Cl1-C2-C8: 121.4
C3-C2-C8: 111.6
C2-C3-C4: 107.6
C3-C4-C5: 107.8
C3-C4-C9: 100.9
C5-C4-C9: 107.5
C4-C5-C6: 119.6
C5-C6-C7: 122.7
C6-C7-C8: 112.2
C7-C8-C9: 108.8
C7-C8-C2: 109.6
C9-C8-C2: 99.5
C8-C9-C4: 99.9

NN1CC[C@@H](C2CC2)C1

bond: length (Å)
N1-N2: 1.420
N2-C3: 1.457
C3-C4: 1.525
C4-C5: 1.553
C5-C6: 1.503
C6-C7: 1.502
C7-C8: 1.507
C5-C9: 1.531
C9-N2: 1.458
C8-C6: 1.500

angle: value (degrees)
N1-N2-C3: 110.6
N1-N2-C9: 114.5
C3-N2-C9: 103.8
N2-C3-C4: 102.7
C3-C4-C5: 104.5
C4-C5-C6: 113.8
C4-C5-C9: 103.5
C6-C5-C9: 112.8
C5-C6-C7: 119.6
C5-C6-C8: 119.5
C7-C6-C8: 60.3
C6-C7-C8: 59.8
C7-C8-C6: 59.9
C5-C9-N2: 104.0

CC#CC[C@@H](C)N=O

bond: length (Å)
C1-C2: 1.460
C2#C3: 1.206
C3-C4: 1.461
C4-C5: 1.530
C5-C6: 1.518
C5-N7: 1.488
N7=O8: 1.207

angle: value (degrees)
C1-C2-C3: 179.2
C2-C3-C4: 178.6
C3-C4-C5: 111.7
C4-C5-C6: 112.5
C4-C5-N7: 106.2
C6-C5-N7: 106.7
C5-N7-O8: 113.7

C=C(COC)CO/C=C\C1CC1

bond: length (Å)
C1=C2: 1.332
C2-C3: 1.504
C3-O4: 1.417
O4-C5: 1.411
C2-C6: 1.503
C6-O7: 1.414
O7-C8: 1.365
C8=C9: 1.333
C9-C10: 1.472
C10-C11: 1.509
C11-C12: 1.499
C12-C10: 1.509

angle: value (degrees)
C1-C2-C3: 122.3
C1-C2-C6: 122.9
C3-C2-C6: 114.8
C2-C3-O4: 112.8
C3-O4-C5: 112.2
C2-C6-O7: 113.7
C6-O7-C8: 114.3
O7-C8-C9: 121.8
C8-C9-C10: 124.6
C9-C10-C11: 119.0
C9-C10-C12: 119.1
C11-C10-C12: 59.6
C10-C11-C12: 60.2
C11-C12-C10: 60.2

C=C[C@H]1CC[C@@H](c2ccccc2)CC1

bond: length (Å)
C1=C2: 1.332
C2-C3: 1.505
C3-C4: 1.529
C4-C5: 1.527
C5-C6: 1.532
C6-C7: 1.507
C7:C8: 1.397
C8:C9: 1.389
C9:C10: 1.392
C10:C11: 1.389
C11:C12: 1.392
C6-C13: 1.531
C13-C14: 1.524
C14-C3: 1.534
C12:C7: 1.394

angle: value (degrees)
C1-C2-C3: 127.4
C2-C3-C4: 114.7
C2-C3-C14: 110.5
C4-C3-C14: 109.8
C3-C4-C5: 112.9
C4-C5-C6: 111.6
C5-C6-C7: 111.7
C5-C6-C13: 109.9
C7-C6-C13: 112.2
C6-C7-C8: 121.0
C6-C7-C12: 120.7
C8-C7-C12: 118.3
C7-C8-C9: 120.9
C8-C9-C10: 120.2